Heats of reaction (computed, isolated molecules, 298.15 K, ±0.7 kcal/mol)

reaction: type; reaction enthalpy (kcal/mol)
CC(=O)c1cncc(C(C)C)c1 + O → CC(C)c1cncc(C(C)(O)O)c1: hydration of the carbonyl group; -2.8
CC(=O)c1cncc(C)c1 + ClCl → CC(=O)c1cncc(CCl)c1 + Cl: chlorination of a saturated carbon; -26.1